Computed positions (bohr), relaxed molecules. Atoms in the order of the SMILES, hydrogens last

29
C11H18
C -1.684 5.218 2.835
C 0.537 3.586 1.995
C 3.041 4.879 2.593
C 0.417 1.018 3.223
C 1.776 -1.177 2.050
C -1.074 -1.109 2.041
C -2.497 -0.690 -0.346
C -2.174 -1.971 -2.501
C -0.391 -4.063 -2.929
C 1.020 -4.173 -5.411
C -1.057 -6.021 -4.894
H -1.615 5.519 4.875
H -1.638 7.064 1.923
H -3.484 4.321 2.392
H 0.417 3.313 -0.051
H 3.164 6.721 1.676
H 4.634 3.736 1.968
H 3.230 5.174 4.628
H 0.397 1.071 5.272
H 2.698 -0.831 0.258
H 2.717 -2.523 3.262
H -1.991 -2.358 3.380
H -3.944 0.761 -0.313
H -3.340 -1.464 -4.114
H 0.616 -4.737 -1.290
H 0.655 -2.679 -6.753
H 2.944 -4.847 -5.370
H -0.554 -7.960 -4.505
H -2.821 -5.770 -5.889

Bonds of each atom but hydrogen, with their lengths:
C1: C2 2.881, H12 2.063, H13 2.060, H14 2.059
C2: C1 2.881, C3 2.881, C4 2.849, H15 2.068
C3: C2 2.881, H16 2.061, H17 2.058, H18 2.065
C4: C2 2.849, C5 2.836, C6 2.854, H19 2.050
C5: C4 2.836, C6 2.851, H20 2.045, H21 2.041
C6: C4 2.854, C5 2.851, C7 2.810, H22 2.048
C7: C6 2.810, C8 2.528, H23 2.049
C8: C7 2.528, C9 2.782, H24 2.054
C9: C8 2.782, C10 2.857, C11 2.853, H25 2.038
C10: C9 2.857, C11 2.828, H26 2.041, H27 2.039
C11: C9 2.853, C10 2.828, H28 2.041, H29 2.041

Double bond: C7=C8

SMILES: CC(C)[C@@H]1C[C@@H]1/C=C\C1CC1


19
C8H10O
C 5.047 -2.443 3.732
C 3.321 -1.649 1.730
C 1.906 -0.989 0.066
C 0.148 -0.139 -1.864
C -0.293 2.736 -2.230
C -3.121 2.186 -2.673
C -2.763 -0.387 -1.372
C -3.339 -0.368 1.407
O -4.224 1.409 2.535
H 4.059 -2.575 5.532
H 5.861 -4.283 3.307
H 6.583 -1.092 3.943
H 0.589 -1.022 -3.672
H 0.775 3.648 -3.729
H 0.003 3.736 -0.459
H -3.563 1.962 -4.670
H -4.470 3.454 -1.789
H -3.650 -2.051 -2.205
H -2.864 -2.130 2.416

Bonds of each atom but hydrogen, with their lengths:
C1: C2 2.760, H10 2.058, H11 2.056, H12 2.056
C2: C1 2.760, C3 2.282
C3: C2 2.282, C4 2.746
C4: C3 2.746, C5 2.932, C7 2.963, H13 2.060
C5: C4 2.932, C6 2.915, H14 2.054, H15 2.055
C6: C5 2.915, C7 2.905, H16 2.058, H17 2.052
C7: C4 2.963, C6 2.905, C8 2.838, H18 2.061
C8: C7 2.838, O9 2.283, H19 2.085
O9: C8 2.283

Double bond: C8=O9
Triple bond: C2#C3

SMILES: CC#C[C@@H]1CC[C@@H]1C=O


8
C2H4O2
C -1.819 -0.170 -0.656
O 0.700 -1.167 -0.714
C 2.345 0.079 0.735
O 1.867 1.895 2.008
H -2.561 -0.236 1.257
H -1.829 1.773 -1.316
H -2.913 -1.369 -1.903
H 4.205 -0.805 0.589

Bonds of each atom but hydrogen, with their lengths:
C1: O2 2.710, H5 2.053, H6 2.052, H7 2.047
O2: C1 2.710, C3 2.522
C3: O2 2.522, O4 2.269, H8 2.065
O4: C3 2.269

Double bond: C3=O4

SMILES: COC=O


31
C11H18BN
C 4.780 1.497 -0.137
C 3.640 -1.023 -0.964
C 2.109 -0.631 -3.399
C 5.799 -2.883 -1.533
B 1.884 -2.337 1.052
C 0.917 -1.139 3.577
C -1.501 -0.056 2.471
C -3.521 -1.630 1.823
C -5.690 -0.685 0.693
C -5.903 1.885 0.146
N -8.120 2.866 -0.899
C -3.902 3.479 0.791
C -1.740 2.517 1.919
H 5.881 1.297 1.595
H 3.322 2.914 0.194
H 6.041 2.232 -1.600
H 1.284 -2.402 -4.054
H 0.575 0.717 -3.109
H 3.335 0.099 -4.897
H 7.042 -2.090 -2.979
H 6.948 -3.256 0.139
H 5.074 -4.684 -2.225
H 1.082 -4.381 0.494
H 0.476 -2.495 5.058
H 2.075 0.378 4.343
H -3.394 -3.632 2.222
H -7.234 -1.947 0.233
H -7.876 4.497 -1.844
H -9.112 1.615 -1.934
H -4.049 5.484 0.415
H -0.220 3.794 2.406

Bonds of each atom but hydrogen, with their lengths:
C1: C2 2.887, H14 2.062, H15 2.060, H16 2.067
C2: C1 2.887, C3 2.903, C4 2.906, B5 2.979
C3: C2 2.903, H17 2.061, H18 2.063, H19 2.069
C4: C2 2.906, H20 2.065, H21 2.063, H22 2.061
B5: C2 2.979, C6 2.957, H23 2.266
C6: B5 2.957, C7 2.871, H24 2.056, H25 2.056
C7: C6 2.871, C8 2.642, C13 2.642
C8: C7 2.642, C9 2.622, H26 2.045
C9: C8 2.622, C10 2.636, H27 2.047
C10: C9 2.636, N11 2.640, C12 2.638
N11: C10 2.640, H28 1.901, H29 1.903
C12: C10 2.638, C13 2.621, H30 2.045
C13: C7 2.642, C12 2.621, H31 2.044

Aromatic bonds: C7:C8, C7:C13, C8:C9, C9:C10, C10:C12, C12:C13

SMILES: CC(C)(C)BCc1ccc(N)cc1


20
C5H11ClNOP
C -1.948 1.254 -3.431
P 0.016 2.426 -0.821
C -2.292 4.498 0.728
C -0.271 -0.301 1.355
C 1.353 -2.554 0.573
C 4.142 -1.997 0.842
Cl 5.987 -4.600 -0.242
N 0.721 -4.620 2.396
O -0.660 -6.204 1.519
H -2.261 2.785 -4.771
H -0.976 -0.261 -4.428
H -3.773 0.563 -2.764
H -2.646 6.133 -0.469
H -1.527 5.173 2.515
H -4.077 3.527 1.080
H 0.285 0.326 3.242
H -2.248 -0.893 1.454
H 0.888 -3.208 -1.326
H 4.673 -0.356 -0.267
H 4.619 -1.689 2.816

Bonds of each atom but hydrogen, with their lengths:
C1: P2 3.470, H10 2.059, H11 2.058, H12 2.062
P2: C1 3.470, C3 3.467, C4 3.501
C3: P2 3.467, H13 2.057, H14 2.058, H15 2.062
C4: P2 3.501, C5 2.885, H16 2.065, H17 2.066
C5: C4 2.885, C6 2.857, N8 2.827, H18 2.062
C6: C5 2.857, Cl7 3.370, H19 2.051, H20 2.054
Cl7: C6 3.370
N8: C5 2.827, O9 2.277
O9: N8 2.277

Double bond: N8=O9

SMILES: CP(C)C[C@@H](CCl)N=O


31
C17H13N
C -7.381 -7.476 0.744
C -6.195 -4.901 0.609
C -3.997 -4.502 -0.803
C -2.915 -2.128 -0.987
C -4.003 -0.059 0.248
C -2.899 2.488 0.098
C -0.868 3.082 -1.192
C 1.201 3.618 -2.453
C 3.764 3.466 -1.396
C 4.196 2.672 1.089
C 6.625 2.540 2.043
C 8.679 3.201 0.515
C 11.199 3.064 1.498
N 13.234 2.953 2.294
C 8.274 3.992 -1.966
C 5.828 4.119 -2.903
C -6.187 -0.448 1.666
C -7.265 -2.839 1.842
H -8.629 -7.633 2.372
H -5.949 -8.946 0.883
H -8.500 -7.856 -0.945
H -3.125 -6.083 -1.767
H -1.211 -1.858 -2.088
H -3.857 3.972 1.142
H 1.043 4.216 -4.409
H 2.607 2.158 2.268
H 6.955 1.925 3.961
H 9.863 4.500 -3.140
H 5.513 4.732 -4.828
H -7.048 1.130 2.642
H -8.957 -3.101 2.959

Bonds of each atom but hydrogen, with their lengths:
C1: C2 2.838, H19 2.057, H20 2.057, H21 2.061
C2: C1 2.838, C3 2.643, C18 2.630
C3: C2 2.643, C4 2.615, H22 2.047
C4: C3 2.615, C5 2.644, H23 2.047
C5: C4 2.644, C6 2.780, C17 2.633
C6: C5 2.780, C7 2.478, H24 2.052
C7: C6 2.478, C8 2.482
C8: C7 2.482, C9 2.777, H25 2.051
C9: C8 2.777, C10 2.644, C16 2.638
C10: C9 2.644, C11 2.613, H26 2.044
C11: C10 2.613, C12 2.644, H27 2.041
C12: C11 2.644, C13 2.708, C15 2.635
C13: C12 2.708, N14 2.188
N14: C13 2.188
C15: C12 2.635, C16 2.622, H28 2.040
C16: C9 2.638, C15 2.622, H29 2.045
C17: C5 2.633, C18 2.629, H30 2.045
C18: C2 2.630, C17 2.629, H31 2.044

Double bonds: C6=C7, C7=C8
Triple bond: C13#N14
Aromatic bonds: C2:C3, C2:C18, C3:C4, C4:C5, C5:C17, C9:C10, C9:C16, C10:C11, C11:C12, C12:C15, C15:C16, C17:C18

SMILES: Cc1ccc(C=C=Cc2ccc(C#N)cc2)cc1


21
C6H11NO3
C 4.942 1.043 4.314
C 2.504 0.493 2.999
O 1.717 -1.579 2.472
O 1.254 2.639 2.436
C -0.915 2.272 0.910
C -0.217 1.487 -1.758
O 1.949 1.493 -2.480
C -2.381 0.614 -3.393
C -2.482 -2.279 -3.400
N -3.009 -3.241 -0.869
H 5.673 -0.679 5.146
H 4.679 2.494 5.742
H 6.275 1.756 2.917
H -1.891 4.082 0.845
H -2.182 0.859 1.714
H -4.173 1.349 -2.690
H -2.048 1.299 -5.305
H -0.712 -2.983 -4.204
H -4.012 -2.863 -4.645
H -1.428 -3.188 0.216
H -3.545 -5.070 -0.967

Bonds of each atom but hydrogen, with their lengths:
C1: C2 2.824, H11 2.047, H12 2.053, H13 2.058
C2: C1 2.824, O3 2.278, O4 2.547
O3: C2 2.278
O4: C2 2.547, C5 2.677
C5: O4 2.677, C6 2.867, H14 2.057, H15 2.061
C6: C5 2.867, O7 2.283, C8 2.849
O7: C6 2.283
C8: C6 2.849, C9 2.895, H16 2.061, H17 2.058
C9: C8 2.895, N10 2.758, H18 2.068, H19 2.057
N10: C9 2.758, H20 1.918, H21 1.908

Double bonds: C2=O3, C6=O7

SMILES: CC(=O)OCC(=O)CCN


31
C10H18O2S
C -3.783 0.769 2.680
C -1.628 2.133 1.319
C -2.612 3.229 -1.181
C -0.745 4.335 2.975
C 0.564 0.338 0.852
C 3.013 0.980 0.762
C 4.760 -1.217 0.363
C 3.039 -3.498 0.856
C 0.325 -2.507 0.507
S -0.992 -3.514 -2.462
C 0.774 -1.902 -4.795
O -3.560 -2.644 -2.613
O -0.484 -6.167 -2.724
H -3.137 -0.039 4.466
H -4.579 -0.729 1.516
H -5.285 2.114 3.103
H -3.371 1.763 -2.402
H -1.101 4.228 -2.168
H -4.119 4.582 -0.790
H -2.346 5.566 3.385
H 0.031 3.658 4.759
H 0.688 5.474 2.030
H 3.702 2.893 0.963
H 5.536 -1.211 -1.552
H 6.372 -1.175 1.645
H 3.427 -5.131 -0.328
H 3.240 -4.096 2.816
H -1.007 -3.375 1.822
H 0.531 0.121 -4.566
H -0.006 -2.532 -6.589
H 2.747 -2.451 -4.650

Bonds of each atom but hydrogen, with their lengths:
C1: C2 2.891, H14 2.064, H15 2.057, H16 2.060
C2: C1 2.891, C3 2.902, C4 2.893, C5 2.871
C3: C2 2.902, H17 2.053, H18 2.063, H19 2.063
C4: C2 2.893, H20 2.061, H21 2.060, H22 2.060
C5: C2 2.871, C6 2.533, C9 2.876
C6: C5 2.533, C7 2.835, H23 2.043
C7: C6 2.835, C8 2.900, H24 2.066, H25 2.060
C8: C7 2.900, C9 2.910, H26 2.054, H27 2.059
C9: C5 2.876, C8 2.910, S10 3.401, H28 2.063
S10: C9 3.401, C11 3.341, O12 2.716, O13 2.714
C11: S10 3.341, H29 2.050, H30 2.055, H31 2.053
O12: S10 2.716
O13: S10 2.714

Double bonds: C5=C6, S10=O12, S10=O13

SMILES: CC(C)(C)C1=CCC[C@@H]1S(C)(=O)=O